**Reaction thermochemistry, calculated (isolated molecules, 298.15 K, ±3 kJ/mol)**

reaction: type; reaction enthalpy (kJ/mol); ΔG (kJ/mol); log10 K
CSCOC(=O)C(O)C(C)(C)C + C (methane) ⇌ CC(O)C(C)(C)C + CSCOC=O: exchange of groups with methane; 43; 30; -5.2
CSCOC(=O)C(O)C(C)(C)C ⇌ CSCOC(=O)C(=O)C(C)(C)C + [H][H] (hydrogen): loss of hydrogen from the alcohol; 93; 53; -9.3
CSCOC(=O)C(O)C(C)=O + C (methane) ⇌ CC(C)=O (acetone) + CSCOC(=O)CO: exchange of groups with methane; 17; 3; -0.5
CSCOC(=O)C(O)C(C)=O + OO (hydrogen peroxide) ⇌ CC(=O)C(O)C(=O)OCS(C)=O + O (water): oxidation of the sulfur atom with hydrogen peroxide; -199; -193; 33.8
CSCOC(=O)C(O)C(F)(F)F + OO (hydrogen peroxide) ⇌ CS(=O)COC(=O)C(O)C(F)(F)F + O (water): oxidation of the sulfur atom with hydrogen peroxide; -203; -193; 33.8
CSCOC(=O)C(O)C(F)(F)F ⇌ CSCOC(=O)C(=O)C(F)(F)F + [H][H] (hydrogen): loss of hydrogen from the alcohol; 134; 94; -16.5
CSCOC(=O)C(O)C(N)=O + C (methane) ⇌ CSCOC(C)=O + NC(=O)CO: exchange of groups with methane; 20; 2; -0.4
CSCOC(=O)C(O)C(N)=O + OO (hydrogen peroxide) ⇌ CS(=O)COC(=O)C(O)C(N)=O + O (water): oxidation of the sulfur atom with hydrogen peroxide; -211; -202; 35.4
CSCOC(=O)C(O)C1CC1 ⇌ CSCOC(=O)C(=O)C1CC1 + [H][H] (hydrogen): loss of hydrogen from the alcohol; 77; 39; -6.9
CSCOC(=O)C(O)C1CC1 + ClCl (chlorine) ⇌ O=C(OCSCCl)C(O)C1CC1 + Cl (hydrogen chloride): chlorination of a saturated carbon; -112; -107; 18.8
CSCOC(=O)C(O)Cc1ccccc1 + OO (hydrogen peroxide) ⇌ CS(=O)COC(=O)C(O)Cc1ccccc1 + O (water): oxidation of the sulfur atom with hydrogen peroxide; -206; -200; 35.0
CSCOC(=O)C(O)Cc1ccccc1 ⇌ CSCOC(=O)C(=O)Cc1ccccc1 + [H][H] (hydrogen): loss of hydrogen from the alcohol; 92; 55; -9.7